Calculated bond lengths and angles of COC(=O)[C@@H]1CC[C@@](OC(F)F)(C(F)F)[C@H](Cl)C1 (isolated molecules, atoms numbered as in the SMILES, hydrogens last)

{"bond": "C1-O2", "length_angstrom": 1.433}
{"bond": "O2-C3", "length_angstrom": 1.343}
{"bond": "C3=O4", "length_angstrom": 1.204}
{"bond": "C3-C5", "length_angstrom": 1.511}
{"bond": "C5-C6", "length_angstrom": 1.530}
{"bond": "C6-C7", "length_angstrom": 1.524}
{"bond": "C7-C8", "length_angstrom": 1.531}
{"bond": "C8-O9", "length_angstrom": 1.428}
{"bond": "O9-C10", "length_angstrom": 1.361}
{"bond": "C10-F11", "length_angstrom": 1.351}
{"bond": "C10-F12", "length_angstrom": 1.342}
{"bond": "C8-C13", "length_angstrom": 1.530}
{"bond": "C13-F14", "length_angstrom": 1.356}
{"bond": "C13-F15", "length_angstrom": 1.360}
{"bond": "C8-C16", "length_angstrom": 1.531}
{"bond": "C16-Cl17", "length_angstrom": 1.789}
{"bond": "C16-C18", "length_angstrom": 1.518}
{"bond": "C18-C5", "length_angstrom": 1.524}

{"angle": "C1-O2-C3", "value_degrees": 114.4}
{"angle": "O2-C3-O4", "value_degrees": 123.5}
{"angle": "O2-C3-C5", "value_degrees": 111.0}
{"angle": "O4-C3-C5", "value_degrees": 125.4}
{"angle": "C3-C5-C6", "value_degrees": 111.4}
{"angle": "C3-C5-C18", "value_degrees": 110.5}
{"angle": "C6-C5-C18", "value_degrees": 110.8}
{"angle": "C5-C6-C7", "value_degrees": 110.4}
{"angle": "C6-C7-C8", "value_degrees": 111.7}
{"angle": "C7-C8-O9", "value_degrees": 112.0}
{"angle": "C7-C8-C13", "value_degrees": 111.2}
{"angle": "C7-C8-C16", "value_degrees": 108.2}
{"angle": "O9-C8-C13", "value_degrees": 109.8}
{"angle": "O9-C8-C16", "value_degrees": 105.1}